# Proton affinities of CC(=O)OCNC(=O)c1cccc(C2CC2)c1 (calculated, isolated molecules, 298.15 K, ±0.6 kcal/mol)

| ion formed | atom | proton affinity (kcal/mol) |
| --- | --- | --- |
| CC(=O)OCNC(=[OH+])c1cccc(C2CC2)c1 | O | 222.8 |